Geometry and vibrations (calculated, isolated molecules, Å, at the energy minimum)

C#CC(=O)COC(C)=O, C6H6O3

15
C6H6O3
H -2.410 2.617 -0.732
O 0.290 1.078 0.289
O 0.482 -0.874 -1.578
H 1.683 -0.103 1.144
O -1.818 0.301 0.210
H -0.801 2.661 -1.492
C -1.344 2.536 -0.558
C 1.165 -2.522 -0.064
C 0.687 -0.206 0.718
H 1.832 -4.588 0.594
C 1.522 -3.615 0.301
H 0.011 -0.603 1.475
C 0.745 -1.181 -0.442
C -1.034 1.187 0.008
H -1.011 3.311 0.128

Frequencies (harmonic, cm-1): 44, 57, 83, 102, 144, 221, 296, 315, 383, 510, 547, 584, 607, 665, 676, 704, 855, 858, 1003, 1040, 1072, 1091, 1156, 1270, 1301, 1400, 1414, 1459, 1481, 1488, 1763, 1817, 2155, 3068, 3070, 3130, 3144, 3185, 3456
Zero-point energy: 284.8 kJ/mol
Entropy at 298.15 K (vibrations below 60 cm^-1 counted as 60): 409.8 J/(mol K)
Rotational constants (GHz): 4.505, 0.876, 0.866

C#CC(=O)C[N+](=O)[O-], C4H3NO3

11
C4H3NO3
H -1.832 -0.905 0.554
N 0.021 -1.450 -0.247
O 1.034 -1.966 0.197
O -1.530 1.628 0.718
O -0.382 -1.535 -1.397
C 0.542 1.301 -0.314
C 1.571 1.598 -0.869
C -0.794 -0.615 0.673
H 2.472 1.875 -1.358
C -0.663 0.870 0.358
H -0.440 -0.801 1.684

Frequencies (harmonic, cm-1): 18, 44, 106, 202, 228, 392, 453, 566, 595, 644, 674, 716, 762, 797, 964, 994, 1185, 1227, 1328, 1408, 1451, 1619, 1748, 2160, 3109, 3187, 3454
Zero-point energy: 179.6 kJ/mol
Entropy at 298.15 K (vibrations below 60 cm^-1 counted as 60): 372.9 J/(mol K)
Rotational constants (GHz): 3.037, 1.760, 1.351

C#CCC(=O)C(=C)C, C7H8O

16
C7H8O
H -2.681 -1.130 -0.541
H -0.501 -1.245 2.203
C 1.341 0.060 -1.137
H 1.553 0.256 -2.185
H -2.692 0.480 0.134
C 1.908 1.116 -0.305
C -0.181 -0.024 -1.012
O -0.878 0.286 -1.955
C -2.295 -0.524 0.276
H -2.658 -0.920 1.221
C -0.044 -0.889 1.290
H 2.749 2.782 0.981
H 1.786 -0.900 -0.871
H 1.035 -0.848 1.265
C 2.354 2.001 0.380
C -0.798 -0.502 0.255

Frequencies (harmonic, cm-1): 58, 67, 134, 173, 262, 318, 327, 366, 424, 471, 564, 644, 651, 655, 708, 792, 936, 953, 962, 975, 1022, 1072, 1124, 1228, 1307, 1369, 1419, 1452, 1474, 1481, 1500, 1685, 1738, 2179, 3051, 3060, 3120, 3122, 3141, 3157, 3248, 3465
Zero-point energy: 334.1 kJ/mol
Entropy at 298.15 K (vibrations below 60 cm^-1 counted as 60): 386.1 J/(mol K)
Rotational constants (GHz): 3.252, 1.498, 1.185